Bond strengths, calculated (isolated molecules, 298.15 K, from a machine-learned potential, ±0.02 eV):

C#Cc1nc(CO)co1

bond: radicals formed; bond dissociation enthalpy (eV)
- C-C: [C]#C + OCc1co[c]n1; 6.219
- C-C: C#Cc1n[c]co1 + [CH2]O; 4.660
- C-O: C#Cc1nc([CH2])co1 + [OH]; 3.596
- C-H: [C]#Cc1nc(CO)co1 + [H]; 5.712
- C-H: C#Cc1nc([CH]O)co1 + [H]; 3.612
- O-H: C#Cc1nc(C[O])co1 + [H]; 4.589
- C-H: C#Cc1nc(CO)[c]o1 + [H]; 5.276

C#Cc1nc(Cl)co1

- C-C: [C]#C + Clc1co[c]n1; 6.234
- C-Cl: C#Cc1n[c]co1 + [Cl]; 4.334
- C-H: [C]#Cc1nc(Cl)co1 + [H]; 5.716
- C-H: C#Cc1nc(Cl)[c]o1 + [H]; 5.334

C#Cc1nc(N)co1

- C-C: [C]#C + Nc1co[c]n1; 6.227
- C-N: C#Cc1n[c]co1 + [NH2]; 4.790
- C-H: [C]#Cc1nc(N)co1 + [H]; 5.493
- N-H: C#Cc1nc([NH])co1 + [H]; 3.833
- C-H: C#Cc1nc(N)[c]o1 + [H]; 5.042

C#Cc1nc(O)co1

- C-C: [C]#C + Oc1co[c]n1; 6.234
- C-O: C#Cc1n[c]co1 + [OH]; 5.120
- C-H: [C]#Cc1nc(O)co1 + [H]; 5.578
- O-H: C#Cc1nc([O])co1 + [H]; 3.650
- C-H: C#Cc1nc(O)[c]o1 + [H]; 5.345

C#Cc1nc(OC)co1

- C-C: [C]#C + COc1co[c]n1; 6.232
- C-O: C#Cc1n[c]co1 + C[O]; 4.672
- C-O: C#Cc1nc([O])co1 + [CH3]; 2.642
- C-H: [C]#Cc1nc(OC)co1 + [H]; 5.494
- C-H: C#Cc1nc(O[CH2])co1 + [H]; 4.269
- C-H: C#Cc1nc(OC)[c]o1 + [H]; 5.317

C#Cc1nc(SC)co1

- C-C: [C]#C + CSc1co[c]n1; 6.192
- C-S: C#Cc1n[c]co1 + C[S]; 4.013
- C-S: C#Cc1nc([S])co1 + [CH3]; 2.909
- C-H: [C]#Cc1nc(SC)co1 + [H]; 5.593
- C-H: C#Cc1nc(S[CH2])co1 + [H]; 4.141
- C-H: C#Cc1nc(SC)[c]o1 + [H]; 5.299

C=Cc1coc(C#N)n1

- C-C: [CH]=C + N#Cc1n[c]co1; 5.428
- C-C: C=Cc1co[c]n1 + [C]#N; 5.772
- C-H: [CH]=Cc1coc(C#N)n1 + [H]; 4.904
- C-H: C=[C]c1coc(C#N)n1 + [H]; 4.689
- C-H: C=Cc1[c]oc(C#N)n1 + [H]; 5.288

C=Cc1coc(C=C)n1

- C-C: [CH]=C + C=Cc1n[c]co1; 5.393
- C-C: C=Cc1co[c]n1 + [CH]=C; 5.438
- C-H: [CH]=Cc1coc(C=C)n1 + [H]; 4.891
- C-H: C=[C]c1coc(C=C)n1 + [H]; 4.782
- C-H: C=Cc1[c]oc(C=C)n1 + [H]; 5.251
- C-H: C=[C]c1nc(C=C)co1 + [H]; 4.685
- C-H: [CH]=Cc1nc(C=C)co1 + [H]; 4.891